# Tautomeric equilibria (calculated, isolated molecules, 298.15 K, machine-learned potential, ±2 kJ/mol)

tautomer A: tautomer B | ΔH (A to B) (kJ/mol) | ΔG (A to B) (kJ/mol) | B at equilibrium (%)
- CC(O)=C1CCCCC1C1CC1: CC(=O)C1CCCCC1C1CC1 | -57.5 | -56.2 | >99
- C=C(O)C1CCCCC1C1CC1: CC(=O)C1CCCCC1C1CC1 | -49.8 | -52.1 | >99
- C=C(O)C1CCCCC1CN: CC(=O)C1CCCCC1CN | -51.9 | -57.2 | >99
- CC(O)=C1CCCCC1CN: CC(=O)C1CCCCC1CN | -45.5 | -48.2 | >99
- C=C(O)C1CCCCC1CO: CC(=O)C1CCCCC1CO | -52.0 | -56.7 | >99
- CC(O)=C1CCCCC1Cc1ccccc1: CC(=O)C1CCCCC1Cc1ccccc1 | -55.2 | -55.4 | >99
- C=C(O)C1CCCCC1Cc1ccccc1: CC(=O)C1CCCCC1Cc1ccccc1 | -50.4 | -54.8 | >99
- C=C(O)C1CCCCC1O: CC(=O)C1CCCCC1O | -51.7 | -52.5 | >99
- CC(O)=C1CCCCC1O: CC(=O)C1CCCCC1O | -50.6 | -49.4 | >99
- C=C(O)C1CCCCC1S: CC(=O)C1CCCCC1S | -52.3 | -53.6 | >99
- CC(O)=C1CCCCC1S: CC(=O)C1CCCCC1S | -52.3 | -51.0 | >99